Electron affinities of radicals, calculated (gas phase, 298.15 K, machine-learned potential, ±0.5 kcal/mol)

radical: anion; electron affinity (kcal/mol)
- CCOC1CC[N]N1: CCOC1CC[N-]N1; 4.9
- CCOC1CCN[N]1: CCOC1CCN[N-]1; 13.5
- CC(=O)CN(C)C(=O)[CH]O: CC(=O)CN(C)C(=O)[CH-]O; 33.7
- C#CCC=C[N]C(C=C)SC: C#CCC=C[N-]C(C=C)SC; 43.9
- CP(C)C1[CH]C(=O)OC1: CP(C)C1[CH-]C(=O)OC1; 46.3
- [CH2]C(=O)OC(C#CC)CSC: [CH2-]C(=O)OC(C#CC)CSC; 47.1
- CC(C)(C)[CH]C(=O)C=C[Si](C)(C)C: CC(C)(C)[CH-]C(=O)C=C[Si](C)(C)C; 50.1
- CC(=O)[CH]N(C)C(=O)CO: CC(=O)[CH-]N(C)C(=O)CO; 52.9
- [CH2]C(=O)CN(C)C(=O)CO: [CH2-]C(=O)CN(C)C(=O)CO; 61.8
- CC(=O)CN(C)C(=O)C[O]: CC(=O)CN(C)C(=O)C[O-]; 64.3
- [CH2]S(=O)(=O)CC(=O)Nc1cccc(C(N)=O)c1: [CH2-]S(=O)(=O)CC(=O)Nc1cccc(C(N)=O)c1; 69.8
- CS(=O)(=O)CC(=O)Nc1cccc(C([NH])=O)c1: CS(=O)(=O)CC(=O)Nc1cccc(C([NH-])=O)c1; 75.8
- CS(=O)(=O)CC(=O)[N]c1cccc(C(N)=O)c1: CS(=O)(=O)CC(=O)[N-]c1cccc(C(N)=O)c1; 78.4
- [C]#CCC=CNC(C=C)SC: [C-]#CCC=CNC(C=C)SC; 80.8
- CS(=O)(=O)[CH]C(=O)Nc1cccc(C(N)=O)c1: CS(=O)(=O)[CH-]C(=O)Nc1cccc(C(N)=O)c1; 81.1